Geometry and vibrations of COC(F)(F)[C@@H]1N[C@@H](S(N)(=O)=O)CC[C@H]1O, C7H14F2N2O4S, calculated (gas phase, Å, at the energy minimum)

30
COC(F)(F)[C@@H]1N[C@@H](S(N)(=O)=O)CC[C@H]1O
H -1.1716 1.7202 -2.0222
F 2.3683 0.3357 0.8566
H 2.0120 0.0925 4.0096
C 1.1669 0.1644 1.4857
H 1.2487 1.6272 -4.0262
C 0.0810 -0.0927 0.4658
H -2.6480 1.1595 0.3143
O -1.4780 -1.6447 1.4985
H 0.9053 1.4033 -0.7032
N -0.0007 1.0345 -0.4472
C -1.2859 -0.2855 1.1455
H -3.2823 -0.4810 0.4378
C -2.4023 0.1064 0.1820
H 3.2065 -0.6856 2.9372
H -2.7993 0.0174 -1.9583
N 1.3469 1.1177 -3.1597
C -1.9841 -0.1514 -1.2593
H 0.3556 -1.0301 -0.0295
C 2.2158 -0.7668 3.3764
H -1.6759 -1.1934 -1.3606
H -1.3360 0.3465 2.0360
O 0.7192 -1.1802 -2.4947
H 2.2430 0.6573 -3.0840
O 1.2234 -0.8785 2.3476
F 0.9673 1.3286 2.1558
O -0.7107 0.0590 -4.1268
H -0.7277 -1.9073 2.0392
C -0.8147 0.7756 -1.6079
S 0.1175 0.0320 -2.9615
H 2.1399 -1.6808 3.9529

Harmonic vibrations (cm^-1): 48, 51, 56, 75, 83, 129, 164, 166, 201, 222, 245, 251, 274, 287, 314, 365, 371, 395, 409, 444, 458, 506, 526, 543, 554, 577, 591, 614, 659, 732, 746, 782, 843, 880, 903, 926, 970, 988, 1040, 1050, 1076, 1088, 1100, 1123, 1140, 1177, 1182, 1189, 1202, 1219, 1253, 1259, 1289, 1300, 1308, 1318, 1346, 1369, 1387, 1400, 1410, 1417, 1443, 1485, 1487, 1503, 1507, 1511, 1522, 1591, 3026, 3039, 3058, 3064, 3068, 3070, 3121, 3130, 3154, 3181, 3531, 3550, 3643, 3814
Zero-point energy: 6.477 eV
Entropy at 298.15 K (vibrations below 60 cm^-1 counted as 60): 538.9 J/(mol K)
Rotational constants (GHz): 0.808, 0.331, 0.276